## Conformers of C#CCCOCC#N (calculated, isolated molecules, atoms numbered as in the SMILES, hydrogens last, from a machine-learned potential, ±0.4 kJ/mol)

{"conformer": "1", "shape": "C2-C3-C4-O5 -179°; C3-C4-O5-C6 -180°; C4-O5-C6-C7 67°", "relative_energy_kj_per_mol": 0.0}
{"conformer": "2", "shape": "C2-C3-C4-O5 67°; C3-C4-O5-C6 -175°; C4-O5-C6-C7 -66°", "relative_energy_kj_per_mol": 1.9}
{"conformer": "3", "shape": "C2-C3-C4-O5 67°; C3-C4-O5-C6 -176°; C4-O5-C6-C7 68°", "relative_energy_kj_per_mol": 4.0}
{"conformer": "4", "shape": "C2-C3-C4-O5 78°; C3-C4-O5-C6 -78°; C4-O5-C6-C7 -60°", "relative_energy_kj_per_mol": 5.0}
{"conformer": "5", "shape": "C2-C3-C4-O5 179°; C3-C4-O5-C6 -180°; C4-O5-C6-C7 180°", "relative_energy_kj_per_mol": 5.4}